Calculated deprotonation enthalpies (isolated molecules, 298.15 K, machine-learned potential, ±2 kJ/mol)

CC(=O)CCOC(=O)CC(C)(C)C:

ion formed	atom	deprotonation enthalpy (kJ/mol)
CC(=O)[CH-]COC(=O)CC(C)(C)C	C	1483
[CH2-]C(=O)CCOC(=O)CC(C)(C)C	C	1506
CC(=O)CCOC(=O)[CH-]C(C)(C)C	C	1513

CC(=O)COC=CC#N:

ion formed	atom	deprotonation enthalpy (kJ/mol)
CC(=O)[CH-]OC=CC#N	C	1456
[CH2-]C(=O)COC=CC#N	C	1463

NCc1ccc([N+](=O)[O-])nc1:

ion formed	atom	deprotonation enthalpy (kJ/mol)
[NH-]Cc1ccc([N+](=O)[O-])nc1	N	1561